# Heats of reaction (computed, isolated molecules, 298.15 K, ±0.6 kcal/mol)

reaction,heat of reaction (kcal/mol),Gibbs energy of reaction (kcal/mol),log10 K
CCOC(=O)C(O)CC -> CCOC(=O)C(=O)CC + hydrogen ([H][H]),21.4,11.8,-8.7
CCOC(=O)C(O)CC + chlorine (ClCl) -> CCOC(=O)C(O)C(C)Cl + hydrogen chloride (Cl),-30.7,-29.9,21.9
CCOC(=O)C(O)CO -> CCOC(=O)C(O)C=O + hydrogen ([H][H]),22.7,13.3,-9.8
CCOC(=O)C(O)CO + chlorine (ClCl) -> CCOC(=O)C(O)C(O)Cl + hydrogen chloride (Cl),-33.1,-32.3,23.7
CCOC(=O)C(O)Cl + water (O) -> CCOC(=O)C(O)O + hydrogen chloride (Cl),1.1,1.3,-1.0
CCOC(=O)C(O)Cl + chlorine (ClCl) -> CCOC(=O)C(O)(Cl)Cl + hydrogen chloride (Cl),-24.7,-24.2,17.7
CCOC(=O)C(O)S -> CCOC(=O)C(=O)S + hydrogen ([H][H]),15.2,6.8,-5.0
CCOC(=O)C(O)S + chlorine (ClCl) -> CC(Cl)OC(=O)C(O)S + hydrogen chloride (Cl),-29.9,-28.9,21.2
COC(=O)C(O)C(C)C + methane (C) -> ethane (CC) + CCC(O)C(=O)OC,4.4,3.2,-2.4
COC(=O)C(O)C(C)C -> COC(=O)C=C(C)C + water (O),7.7,-4.1,3.0
COC(=O)C(O)F -> COC(=O)C(=O)F + hydrogen ([H][H]),16.5,7.6,-5.6
COC(=O)C(O)F + chlorine (ClCl) -> COC(=O)C(O)(F)Cl + hydrogen chloride (Cl),-28.1,-27.4,20.1
COC(=O)C(O)O + methane (C) -> methyl acetate (COC(C)=O) + OCO,2.6,0.5,-0.3
COC(=O)C(O)O + chlorine (ClCl) -> O=C(OCCl)C(O)O + hydrogen chloride (Cl),-26.5,-25.9,19.0
COC(=O)C(O)OC -> COC(=O)C(=O)OC + hydrogen ([H][H]),9.0,0.8,-0.6
COC(=O)C(O)OC + methane (C) -> COC(C)O + methyl formate (COC=O),4.4,2.6,-1.9